**Computed bond lengths and angles of C[S@](=O)/C=C/C(=O)OCc1ccc(C#N)cc1 (gas phase, atoms numbered as in the SMILES, hydrogens last)**

| bond | length (Å) |
| --- | --- |
| C1-S2 | 1.800 |
| S2=O3 | 1.477 |
| S2-C4 | 1.771 |
| C4=C5 | 1.331 |
| C5-C6 | 1.480 |
| C6=O7 | 1.207 |
| C6-O8 | 1.343 |
| O8-C9 | 1.443 |
| C9-C10 | 1.501 |
| C10:C11 | 1.395 |
| C11:C12 | 1.386 |
| C12:C13 | 1.396 |
| C13-C14 | 1.435 |
| C14#N15 | 1.158 |
| C13:C16 | 1.395 |
| C16:C17 | 1.388 |
| C17:C10 | 1.394 |

| angle | value (degrees) |
| --- | --- |
| C1-S2-O3 | 107.4 |
| C1-S2-C4 | 95.3 |
| O3-S2-C4 | 107.5 |
| S2-C4-C5 | 119.4 |
| C4-C5-C6 | 119.8 |
| C5-C6-O7 | 125.3 |
| C5-C6-O8 | 110.5 |
| O7-C6-O8 | 124.1 |
| C6-O8-C9 | 115.3 |
| O8-C9-C10 | 111.1 |
| C9-C10-C11 | 119.8 |
| C9-C10-C17 | 120.7 |
| C11-C10-C17 | 119.5 |
| C10-C11-C12 | 120.6 |